## Reaction thermochemistry, computed (isolated molecules, 298.15 K, machine-learned potential, ±3 kJ/mol)

reaction: type; ΔH (kJ/mol)
- O=C(O)CC1CC=CC(=O)C1 + Br (hydrogen bromide) -> O=C(O)CC1CC(=O)CC(Br)C1: addition of hydrogen bromide to the C=C bond; -56
- CSN1CCCCC1 + ClCl (chlorine) -> CSN1CCCC(Cl)C1 + Cl (hydrogen chloride): chlorination of a saturated carbon; -133
- CSc1cccc(NC(=O)CNC(C)=O)c1 + ClCl (chlorine) -> CSc1ccc(Cl)c(NC(=O)CNC(C)=O)c1 + Cl (hydrogen chloride): chlorination of the aromatic ring; -120
- COc1cccc(CCC(N)=O)c1 + O (water) -> COc1cccc(CCC(=O)O)c1 + N (ammonia): hydrolysis of the C(=O)-N bond; 5
- COCOS(=O)(=O)c1ccccc1 + ClCl (chlorine) -> COCOS(=O)(=O)c1ccccc1Cl + Cl (hydrogen chloride): chlorination of the aromatic ring; -96
- CCC1COC(S)C1 + C (methane) -> CC (ethane) + CC1COC(S)C1: exchange of groups with methane; 11